A relaxed molecule: calculated positions (Å); atoms in no particular order

20
C9H9BrO
H 0.250 -1.030 3.378
H 1.077 2.009 -1.098
H -0.973 1.388 1.913
C -0.684 -0.299 -2.846
C 0.844 0.434 1.109
C -0.272 0.584 2.101
H -1.453 -2.132 -2.029
C 0.303 0.185 -0.282
C 0.518 1.104 -1.303
H -1.066 -0.489 -3.838
C -0.419 -0.218 3.146
Br -1.842 -0.021 4.366
C 0.024 0.866 -2.583
H 0.197 1.585 -3.370
H 1.408 1.375 1.090
C -0.901 -1.225 -1.825
O 1.685 -0.625 1.542
H -0.583 -1.692 0.248
C -0.414 -0.981 -0.550
H 2.299 -0.817 0.831

SMILES: O[C@H](/C=C/Br)c1ccccc1